**Isomers of C7H13N7O2S2, computed (isolated molecules, 298.15 K, machine-learned potential, ±0.3 kcal/mol)**

isomer	enthalpy above the lowest of these (kcal/mol)
C[C@H](N(C)[C@H](S)C#N)S(=O)(=O)c1nnn(CN)n1	0.0
C[C@H](N(C)[C@@H](S)C#N)S(=O)(=O)c1nnn(CN)n1	2.2